# Computed enthalpies of isomers (isolated molecules, 298.15 K)

## C9H13F3O (±1 kJ/mol)

isomer,relative enthalpy (kJ/mol)
C=C(CO/C=C\C(F)(F)F)C(C)C,10.4
C=C(CO/C=C/C(F)(F)F)C(C)C,0.0

## C14H10N2O (±3 kJ/mol)

isomer,relative enthalpy (kJ/mol)
C#Cc1cc(C)cc2c1c(C)cc1onnc12,301.6
C(=N\c1ccc2ccccc2c1)/c1ncco1,98.2
N#Cc1ccc(CC(=O)c2ccncc2)cc1,77.7
c1ccc(Oc2cccc3cncnc23)cc1,72.9
c1ccc(Oc2ccc3ncncc3c2)cc1,62.6
O=Cc1nc2ccc(-c3ccccc3)cc2[nH]1,0.0

## C12H11F3 (±3 kJ/mol)

isomer,relative enthalpy (kJ/mol)
CC1=C[C@@H](c2ccc(C(F)(F)F)cc2)C1,24.5
Cc1ccc(C2=C[C@@H](C(F)(F)F)C2)cc1,0.0

## C8H9ClN2O2 (±1 kJ/mol)

isomer,relative enthalpy (kJ/mol)
CC(=O)[C@@H]1C[C@H](Cl)Cc2onnc21,2.9
CC(=O)[C@@H]1C[C@@H](Cl)Cc2onnc21,0.0

## C7H12O (±1.5 kJ/mol)

isomer,relative enthalpy (kJ/mol)
COC/C=C/C1CC1,167.6
C=C(C)/C=C/COC,112.7
C=CC/C=C/CCO,94.9
CC(=O)/C=C/C(C)C,0.0

## C9H19O3P (±1 kJ/mol)

isomer,relative enthalpy (kJ/mol)
CC(C)[C@@H]1CCC[C@@H](P(=O)(O)O)C1,4.5
CC(C)[C@@H]1CCC[C@H](P(=O)(O)O)C1,0.0

## C10H15NOS2 (±1 kJ/mol)

isomer,relative enthalpy (kJ/mol)
O[C@@H](c1cncs1)[C@@H]1CCCSCC1,7.6
O[C@@H](c1cncs1)[C@H]1CCCSCC1,0.0

## C5H10OSi (±1.4 kJ/mol)

isomer,relative enthalpy (kJ/mol)
COC=C=CC[SiH3],298.4
COCC=C=C[SiH3],294.3
OCC=C=CC[SiH3],263.8
OCCC=C=C[SiH3],248.0
C[Si](C)(C)C=C=O,0.0